## Conformers, computed (isolated molecules, atoms numbered as in the SMILES, hydrogens last, from a machine-learned potential, ±0.1 kcal/mol)

### C[Si](C)(C)CC=N

| conformer | shape | ΔE (kcal/mol) |
| --- | --- | --- |
| 1 | C1-Si2-C5-C6 55°; Si2-C5-C6-N7 98° | 0.00 |
| 2 | C1-Si2-C5-C6 -64°; Si2-C5-C6-N7 96° | 0.47 |
| 3 | C1-Si2-C5-C6 61°; Si2-C5-C6-N7 1° | 0.96 |

### CC(=O)N/C(=C\c1ccc(F)cc1)C1CC1

| conformer | shape | ΔE (kcal/mol) |
| --- | --- | --- |
| 1 | C1-C2-N4-C5 -179°; C2-N4-C5-C6 169°; C5-C6-C7-C8 -46°; N4-C5-C14-C15 165° | 0.00 |
| 2 | C1-C2-N4-C5 -3°; C2-N4-C5-C6 -53°; C5-C6-C7-C8 -34°; N4-C5-C14-C15 152° | 0.34 |
| 3 | C1-C2-N4-C5 -168°; C2-N4-C5-C6 -53°; C5-C6-C7-C8 157°; N4-C5-C14-C15 149° | 1.20 |
| 4 | C1-C2-N4-C5 -5°; C2-N4-C5-C6 -138°; C5-C6-C7-C8 33°; N4-C5-C14-C15 -108° | 1.68 |
| 5 | C1-C2-N4-C5 -5°; C2-N4-C5-C6 62°; C5-C6-C7-C8 -154°; N4-C5-C14-C15 150° | 1.87 |

### COC(=O)c1nc(S(=O)(=O)CN)sc1C(=O)CN

| conformer | shape | ΔE (kcal/mol) |
| --- | --- | --- |
| 1 | C1-O2-C3-O4 1°; O2-C3-C5-N6 4°; N6-C7-S8-O9 -165°; C7-S8-C11-N12 72°; S8-C11-N12-H24 -60° | 0.00 |
| 2 | C1-O2-C3-O4 2°; O2-C3-C5-N6 36°; N6-C7-S8-O9 60°; C7-S8-C11-N12 177°; S8-C11-N12-H24 61° | 0.28 |
| 3 | C1-O2-C3-O4 -2°; O2-C3-C5-N6 -33°; N6-C7-S8-O9 136°; C7-S8-C11-N12 63°; S8-C11-N12-H24 -70° | 0.31 |
| 4 | C1-O2-C3-O4 0°; O2-C3-C5-N6 -170°; N6-C7-S8-O9 158°; C7-S8-C11-N12 -73°; S8-C11-N12-H24 62° | 0.64 |
| 5 | C1-O2-C3-O4 2°; O2-C3-C5-N6 38°; N6-C7-S8-O9 173°; C7-S8-C11-N12 60°; S8-C11-N12-H24 76° | 1.35 |

### CC(C)[C@@H]1CCC=C1N

| conformer | shape | ΔE (kcal/mol) |
| --- | --- | --- |
| 1 | C1-C2-C4-C5 55°; C7-C8-N9-H23 147° | 0.00 |
| 2 | C1-C2-C4-C5 60°; C7-C8-N9-H23 -150° | 1.57 |
| 3 | C1-C2-C4-C5 -70°; C7-C8-N9-H23 150° | 1.58 |
| 4 | C1-C2-C4-C5 -41°; C7-C8-N9-H23 -14° | 2.25 |
| 5 | C1-C2-C4-C5 -57°; C7-C8-N9-H23 -145° | 2.92 |

### CC(C)[C@@H]1CCCC[C@]1(Oc1ccccc1)C(F)F

| conformer | shape | ΔE (kcal/mol) |
| --- | --- | --- |
| 1 | C1-C2-C4-C5 -87°; C8-C9-O10-C11 -44°; C9-O10-C11-C12 -87°; C8-C9-C17-F18 41°; C2 on C4 equatorial; O10 on C9 equatorial; C17 on C9 axial | 0.00 |
| 2 | C1-C2-C4-C5 36°; C8-C9-O10-C11 -53°; C9-O10-C11-C12 95°; C8-C9-C17-F18 -69°; C2 on C4 equatorial; O10 on C9 equatorial; C17 on C9 axial | 0.26 |
| 3 | C1-C2-C4-C5 -53°; C8-C9-O10-C11 -1°; C9-O10-C11-C12 99°; C8-C9-C17-F18 47°; C2 on C4 equatorial; O10 on C9 equatorial; C17 on C9 axial | 0.60 |
| 4 | C1-C2-C4-C5 32°; C8-C9-O10-C11 95°; C9-O10-C11-C12 129°; C8-C9-C17-F18 167°; C2 on C4 equatorial; O10 on C9 equatorial; C17 on C9 axial | 1.17 |
| 5 | C1-C2-C4-C5 -84°; C8-C9-O10-C11 177°; C9-O10-C11-C12 81°; C8-C9-C17-F18 -62°; C2 on C4 equatorial; O10 on C9 equatorial; C17 on C9 axial | 1.20 |

### CS[C@@H]1C[C@@H](C(=O)N[C@@]23CCCC[C@@H]2CS3)[C@H](Br)[C@@H]2C[C@H]21

| conformer | shape | ΔE (kcal/mol) |
| --- | --- | --- |
| 1 | C1-S2-C3-C4 61°; C4-C5-C6-O7 61°; C5-C6-N8-C9 -176°; C6-N8-C9-C10 -71° | 0.00 |
| 2 | C1-S2-C3-C4 175°; C4-C5-C6-O7 14°; C5-C6-N8-C9 178°; C6-N8-C9-C10 66° | 0.05 |
| 3 | C1-S2-C3-C4 175°; C4-C5-C6-O7 21°; C5-C6-N8-C9 -166°; C6-N8-C9-C10 -178° | 0.49 |
| 4 | C1-S2-C3-C4 -67°; C4-C5-C6-O7 22°; C5-C6-N8-C9 179°; C6-N8-C9-C10 67° | 0.66 |
| 5 | C1-S2-C3-C4 174°; C4-C5-C6-O7 81°; C5-C6-N8-C9 166°; C6-N8-C9-C10 68° | 0.67 |